# Computed conformers of CCO[C@H]1SC[C@H]2CC[C@H](/N=N/c3ccnnn3)[C@H]2S1 (gas phase, atoms numbered as in the SMILES, hydrogens last, from a machine-learned potential, ±0.1 kcal/mol)

conformer,shape,energy above the lowest (kcal/mol)
1,C1-C2-O3-C4 178°; C2-O3-C4-S5 163°; C9-C10-N11-N12 131°; N11-N12-C13-C14 -30°; O3 on C4 axial; C8 on C7 equatorial; C10 on C19 axial,0.00
2,C1-C2-O3-C4 -179°; C2-O3-C4-S5 164°; C9-C10-N11-N12 131°; N11-N12-C13-C14 -29°,0.26
3,C1-C2-O3-C4 179°; C2-O3-C4-S5 73°; C9-C10-N11-N12 113°; N11-N12-C13-C14 -39°; O3 on C4 axial; C8 on C7 equatorial; C10 on C19 axial,1.31
4,C1-C2-O3-C4 -83°; C2-O3-C4-S5 164°; C9-C10-N11-N12 131°; N11-N12-C13-C14 25°,1.84
5,C1-C2-O3-C4 177°; C2-O3-C4-S5 70°; C9-C10-N11-N12 124°; N11-N12-C13-C14 -133°; O3 on C4 axial; C8 on C7 equatorial; C10 on C19 axial,1.95